Calculated tautomers (gas phase, 298.15 K, from a machine-learned potential, ±0.6 kcal/mol):

| tautomer A | tautomer B | ΔH (A to B) (kcal/mol) | ΔG (A to B) (kcal/mol) |
| --- | --- | --- | --- |
| CCC(C)N=C(O)c1ccccc1 | CCC(C)NC(=O)c1ccccc1 | -13.4 | -13.7 |